## Isomers (computed, isolated molecules, 298.15 K)

### C5H9NO4S (±0.9 kJ/mol)

isomer	relative enthalpy (kJ/mol)
CS(=O)(=O)C/C(=N/O)[C@@H]1CO1	4.4
CS(=O)(=O)C/C(=N\O)[C@@H]1CO1	0.0

### C11H21N3O (±1 kJ/mol)

isomer	relative enthalpy (kJ/mol)
C1CC[C@@]23NCNC[C@H]2NCOC[C@H]3C1	21.7
C1CC[C@@]23NCNC[C@@H]2NCOC[C@@H]3C1	0.0
C1CC[C@@]23NCNC[C@H]2NCOC[C@@H]3C1	31.7
C1CC[C@@]23NCNC[C@@H]2NCOC[C@H]3C1	11.8

### C6H8N2O4S (±1 kJ/mol)

isomer	relative enthalpy (kJ/mol)
C[S@@](=O)[C@H]1C(=O)NC(=O)[C@@H]1C(N)=O	0.0
C[S@@](=O)[C@H]1C(=O)NC(=O)[C@H]1C(N)=O	22.1
C[S@@](=O)[C@@H]1C(=O)NC(=O)[C@@H]1C(N)=O	16.4
C[S@@](=O)[C@@H]1C(=O)NC(=O)[C@H]1C(N)=O	5.8

### C13H16NO2PS (±1.2 kJ/mol)

isomer	relative enthalpy (kJ/mol)
C=C[C@@H](S/C=C/c1ccc([N+](=O)[O-])cc1)P(C)C	0.0
C=C[C@@H](S/C=C\c1ccc([N+](=O)[O-])cc1)P(C)C	0.4

### C6H13O3P (±0.8 kJ/mol)

isomer	relative enthalpy (kJ/mol)
CC(C)C/C=C\P(=O)(O)O	6.3
CC(C)C/C=C/P(=O)(O)O	0.0

### C13H22N4O4 (±1.3 kJ/mol)

isomer	relative enthalpy (kJ/mol)
CO[C@@H]1CCN[C@@H]([C@H](O)c2cnn([C@H](N)C(=O)O)c2)CC1	13.9
CO[C@@H]1CCN[C@H]([C@@H](O)c2cnn([C@@H](N)C(=O)O)c2)CC1	7.6
CO[C@@H]1CCN[C@@H]([C@@H](O)c2cnn([C@H](N)C(=O)O)c2)CC1	0.0
CO[C@@H]1CCN[C@@H]([C@@H](O)c2cnn([C@@H](N)C(=O)O)c2)CC1	14.3

### C6H13BO2Si (±1.9 kJ/mol)

isomer	relative enthalpy (kJ/mol)
OB(O)[C@@H]1C=CCC[C@@H]1[SiH3]	55.1
C[Si](C)(C)[C@@H]1C=C1B(O)O	116.1
C[Si](C)(C)CC#CB(O)O	0.0

### C6H8N2OS (±1.9 kJ/mol)

isomer	relative enthalpy (kJ/mol)
COc1ncc(SC)cn1	90.6
CSc1cnc(CO)nc1	84.3
CSC[C@@](O)(C#N)CC#N	116.6
CC(=O)c1csc(CN)n1	52.7
CN(C)c1csc(C=O)n1	112.2
CN(C)c1nc(C=O)cs1	100.6
CSc1cnc(CO)cn1	94.2
CC(=O)Nc1ccc(S)[nH]1	12.5
CN(Cc1cccs1)N=O	278.1
NCc1cscc1C(N)=O	0.0
CSc1ncc(CO)cn1	85.9
CS[C@@H]1C(=O)N[C@H]1CC#N	105.9